Reaction energies (calculated, isolated molecules, 298.15 K, ±0.019 to 0.04 eV)

| reaction | type | reaction enthalpy (eV) |
| --- | --- | --- |
| ON=CC1CCCCN1 + [H][H] (hydrogen) → ONCC1CCCCN1 | hydrogenation of the C=N bond | -0.675 |
| ON=CC1CCCCN1 + C (methane) → C=NO + CC1CCCCN1 | exchange of groups with methane | 0.255 |
| ON=CC1CCCCN1 + ClCl (chlorine) → ON=CC1CCC(Cl)CN1 + Cl (hydrogen chloride) | chlorination of a saturated carbon | -1.347 |
| ON=CC1CCCCN1 + ClCl (chlorine) → ON=CC1CC(Cl)CCN1 + Cl (hydrogen chloride) | chlorination of a saturated carbon | -1.360 |
| C=CCC=NO + C=CC=C (1,3-butadiene) → ON=CCC1CC=CCC1 | Diels-Alder reaction with 1,3-butadiene | -1.748 |
| C=CCC=NO + [H][H] (hydrogen) → C=CCCNO | hydrogenation of the C=N bond | -0.618 |
| C=CCC=NO + C (methane) → C=CCC (1-butene) + C=NO | exchange of groups with methane | 0.286 |
| C=CCC=NO + Br (hydrogen bromide) → CC(Br)CC=NO | addition of hydrogen bromide to the C=C bond | -0.842 |
| C=CCC=NO + Cl (hydrogen chloride) → ON=CCCCCl | addition of hydrogen chloride to the C=C bond | -0.667 |
| C=CCC=NO + ClCl (chlorine) → C=CC(Cl)C=NO + Cl (hydrogen chloride) | chlorination of a saturated carbon | -1.215 |
| C=CCC=NO + [H][H] (hydrogen) → CCCC=NO | hydrogenation of the C=C bond | -1.327 |
| C=CCC=NO + BrBr (bromine) → ON=CCC(Br)CBr | addition of bromine to the C=C bond | -1.271 |
| O=[N+]([O-])CNc1cccc(CO)c1 + ClCl (chlorine) → O=[N+]([O-])CNc1cccc(CO)c1Cl + Cl (hydrogen chloride) | chlorination of the aromatic ring | -1.279 |
| O=[N+]([O-])CNc1cccc(CO)c1 + O[N+](=O)[O-] (nitric acid) → O=[N+]([O-])CNc1cc(CO)cc([N+](=O)[O-])c1 + O (water) | nitration of the aromatic ring with nitric acid | -1.292 |
| O=[N+]([O-])CNc1cccc(CO)c1 + C (methane) → CO (methanol) + Cc1cccc(NC[N+](=O)[O-])c1 | exchange of groups with methane | 0.209 |
| O=[N+]([O-])CNc1cccc(CO)c1 + 3 [H][H] (hydrogen) → NCNc1cccc(CO)c1 + 2 O (water) | reduction of the nitro group with hydrogen | -4.496 |
| O=[N+]([O-])CNc1cccc(CO)c1 → O=Cc1cccc(NC[N+](=O)[O-])c1 + [H][H] (hydrogen) | loss of hydrogen from the alcohol | 0.621 |
| O=[N+]([O-])CNc1cccc(CO)c1 + O[N+](=O)[O-] (nitric acid) → O=[N+]([O-])CNc1cc(CO)ccc1[N+](=O)[O-] + O (water) | nitration of the aromatic ring with nitric acid | -1.329 |
| O=[N+]([O-])CNc1cccc(CO)c1 + ClCl (chlorine) → O=[N+]([O-])C(Cl)Nc1cccc(CO)c1 + Cl (hydrogen chloride) | chlorination of a saturated carbon | -1.078 |
| O=[N+]([O-])CNc1cccc(CO)c1 + ClCl (chlorine) → O=[N+]([O-])CNc1cccc(C(O)Cl)c1 + Cl (hydrogen chloride) | chlorination of a saturated carbon | -1.416 |
| CS(=O)(=O)c1ccccc1C=O + ClCl (chlorine) → CS(=O)(=O)c1ccc(Cl)cc1C=O + Cl (hydrogen chloride) | chlorination of the aromatic ring | -1.227 |
| CS(=O)(=O)c1ccccc1C=O + ClCl (chlorine) → O=Cc1ccccc1S(=O)(=O)CCl + Cl (hydrogen chloride) | chlorination of a saturated carbon | -0.990 |
| CS(=O)(=O)c1ccccc1C=O + NO (hydroxylamine) → CS(=O)(=O)c1ccccc1C=NO + O (water) | oxime formation | -0.629 |
| CS(=O)(=O)c1ccccc1C=O + O[N+](=O)[O-] (nitric acid) → CS(=O)(=O)c1cc([N+](=O)[O-])ccc1C=O + O (water) | nitration of the aromatic ring with nitric acid | -1.160 |
| CS(=O)(=O)c1ccccc1C=O + C (methane) → C=O (formaldehyde) + Cc1ccccc1S(C)(=O)=O | exchange of groups with methane | 0.387 |
| CS(=O)(=O)c1ccccc1C=O + CO (methanol) → COC(O)c1ccccc1S(C)(=O)=O | addition of methanol to the carbonyl group | -0.513 |
| CS(=O)(=O)c1ccccc1C=O + [H][H] (hydrogen) → CS(=O)(=O)c1ccccc1CO | hydrogenation of the C=O bond | -0.843 |
| CS(=O)(=O)c1ccccc1C=O + OO (hydrogen peroxide) → CS(=O)(=O)c1ccccc1C(=O)O + O (water) | oxidation of the C(=O)-H group with hydrogen peroxide | -3.749 |
| C[Si](C)(C)C1CCC(=O)N1 + ClCl (chlorine) → C[Si](C)(C)C1NC(=O)CC1Cl + Cl (hydrogen chloride) | chlorination of a saturated carbon | -1.298 |
| C[Si](C)(C)C1CCC(=O)N1 + ClCl (chlorine) → C[Si](C)(C)C1(Cl)CCC(=O)N1 + Cl (hydrogen chloride) | chlorination of a saturated carbon | -1.558 |